Calculated reaction energies (isolated molecules, 298.15 K, ±3 kJ/mol)

reaction: type; ΔH (kJ/mol)
NCc1coc(O)n1 + ClCl -> NCc1nc(O)oc1Cl + Cl: chlorination of the aromatic ring; -102.2